# Effects of one substituent (calculated, isolated molecules, 298.15 K, from a machine-learned potential, ±0.6 kcal/mol)

## Addition of methanol to the carbonyl group with CO

substituent: molecule; product; reaction enthalpy (kcal/mol)
- H: COC(=O)CC=O; COC(=O)CC(O)OC; -16.0
- cyanomethyl: COC(=O)CC(=O)CC#N; COC(=O)CC(O)(CC#N)OC; -14.3
- carboxymethyl: COC(=O)CC(=O)CC(=O)O; COC(=O)CC(O)(CC(=O)O)OC; -13.2
- chloromethyl: COC(=O)CC(=O)CCl; COC(=O)CC(O)(CCl)OC; -13.2
- methyl: COC(=O)CC(C)=O; COC(=O)CC(C)(O)OC; -13.1
- benzyl: COC(=O)CC(=O)Cc1ccccc1; COC(=O)CC(O)(Cc1ccccc1)OC; -12.3
- phenyl: COC(=O)CC(=O)c1ccccc1; COC(=O)CC(O)(OC)c1ccccc1; -11.9

## Bond dissociation enthalpy

substituent: molecule; product; bond dissociation enthalpy (kcal/mol)
- aminomethyl: NCc1ccc(S)cc1; NCc1c[c]c(S)cc1 + [H]; 112.5
- dihydroxyboryl: OB(O)c1ccc(S)cc1; OB(O)c1c[c]c(S)cc1 + [H]; 112.6
- isopropenyl: C=C(C)c1ccc(S)cc1; C=C(C)c1c[c]c(S)cc1 + [H]; 112.6
- methyl: Cc1ccc(S)cc1; Cc1c[c]c(S)cc1 + [H]; 112.6
- benzyl: Sc1ccc(Cc2ccccc2)cc1; Sc1[c]cc(Cc2ccccc2)cc1 + [H]; 112.7
- hydroxymethyl: OCc1ccc(S)cc1; OCc1c[c]c(S)cc1 + [H]; 112.7
- phenyl: Sc1ccc(-c2ccccc2)cc1; Sc1[c]cc(-c2ccccc2)cc1 + [H]; 112.8
- diazomethyl: [N-]=[N+]=Cc1ccc(S)cc1; [N-]=[N+]=Cc1c[c]c(S)cc1 + [H]; 112.8
- acetyl: CC(=O)c1ccc(S)cc1; CC(=O)c1c[c]c(S)cc1 + [H]; 112.8
- methylperoxy: COOc1ccc(S)cc1; COOc1c[c]c(S)cc1 + [H]; 112.9
- vinyl: C=Cc1ccc(S)cc1; C=Cc1c[c]c(S)cc1 + [H]; 112.9
- carboxymethyl: O=C(O)Cc1ccc(S)cc1; O=C(O)Cc1c[c]c(S)cc1 + [H]; 112.9
- acetoxy: CC(=O)Oc1ccc(S)cc1; CC(=O)Oc1c[c]c(S)cc1 + [H]; 113.0
- nitrosooxy: O=NOc1ccc(S)cc1; O=NOc1c[c]c(S)cc1 + [H]; 113.0
- ethynyl: C#Cc1ccc(S)cc1; C#Cc1c[c]c(S)cc1 + [H]; 113.0
- fluoro: Fc1ccc(S)cc1; Fc1c[c]c(S)cc1 + [H]; 113.0
- hydroxy: Oc1ccc(S)cc1; Oc1c[c]c(S)cc1 + [H]; 113.1
- amino: Nc1ccc(S)cc1; Nc1c[c]c(S)cc1 + [H]; 113.2
- peroxycarboxy: O=C(OO)c1ccc(S)cc1; O=C(OO)c1c[c]c(S)cc1 + [H]; 113.4
- cyano: N#Cc1ccc(S)cc1; N#Cc1c[c]c(S)cc1 + [H]; 113.5
- carboxy: O=C(O)c1ccc(S)cc1; O=C(O)c1c[c]c(S)cc1 + [H]; 113.7
- azidocarbonyl: [N-]=[N+]=NC(=O)c1ccc(S)cc1; [N-]=[N+]=NC(=O)c1c[c]c(S)cc1 + [H]; 113.8

- carbamoyl: NC(=O)c1cccc(S(=O)(=O)NCCl)c1; NC(=O)c1[c]c(S(=O)(=O)NCCl)ccc1 + [H]; 112.2
- dimethylamino: CN(C)c1cccc(S(=O)(=O)NCCl)c1; CN(C)c1[c]c(S(=O)(=O)NCCl)ccc1 + [H]; 113.1
- tert-butyl: CC(C)(C)c1cccc(S(=O)(=O)NCCl)c1; CC(C)(C)c1[c]c(S(=O)(=O)NCCl)ccc1 + [H]; 113.2
- cyclopropyl: O=S(=O)(NCCl)c1cccc(C2CC2)c1; O=S(=O)(NCCl)c1[c]c(C2CC2)ccc1 + [H]; 113.5
- acetyl: CC(=O)c1cccc(S(=O)(=O)NCCl)c1; CC(=O)c1[c]c(S(=O)(=O)NCCl)ccc1 + [H]; 113.6
- isopropyl: CC(C)c1cccc(S(=O)(=O)NCCl)c1; CC(C)c1[c]c(S(=O)(=O)NCCl)ccc1 + [H]; 113.7
- methylthio: CSc1cccc(S(=O)(=O)NCCl)c1; CSc1[c]c(S(=O)(=O)NCCl)ccc1 + [H]; 113.8
- vinyl: C=Cc1cccc(S(=O)(=O)NCCl)c1; C=Cc1[c]c(S(=O)(=O)NCCl)ccc1 + [H]; 113.8
- hydroxymethyl: O=S(=O)(NCCl)c1cccc(CO)c1; O=S(=O)(NCCl)c1[c]c(CO)ccc1 + [H]; 113.9
- aminomethyl: NCc1cccc(S(=O)(=O)NCCl)c1; NCc1[c]c(S(=O)(=O)NCCl)ccc1 + [H]; 114.0
- methyl: Cc1cccc(S(=O)(=O)NCCl)c1; Cc1[c]c(S(=O)(=O)NCCl)ccc1 + [H]; 114.1
- methoxy: COc1cccc(S(=O)(=O)NCCl)c1; COc1[c]c(S(=O)(=O)NCCl)ccc1 + [H]; 114.2
- ethyl: CCc1cccc(S(=O)(=O)NCCl)c1; CCc1[c]c(S(=O)(=O)NCCl)ccc1 + [H]; 114.3
- phenyl: O=S(=O)(NCCl)c1cccc(-c2ccccc2)c1; O=S(=O)(NCCl)c1[c]c(-c2ccccc2)ccc1 + [H]; 114.4
- mercapto: O=S(=O)(NCCl)c1cccc(S)c1; O=S(=O)(NCCl)c1[c]c(S)ccc1 + [H]; 114.5
- H: O=S(=O)(NCCl)c1ccccc1; O=S(=O)(NCCl)c1[c]cccc1 + [H]; 114.8
- amino: Nc1cccc(S(=O)(=O)NCCl)c1; Nc1[c]c(S(=O)(=O)NCCl)ccc1 + [H]; 114.9
- acetamido: CC(=O)Nc1cccc(S(=O)(=O)NCCl)c1; CC(=O)Nc1[c]c(S(=O)(=O)NCCl)ccc1 + [H]; 114.9
- hydroxy: O=S(=O)(NCCl)c1cccc(O)c1; O=S(=O)(NCCl)c1[c]c(O)ccc1 + [H]; 115.0
- formyl: O=Cc1cccc(S(=O)(=O)NCCl)c1; O=Cc1[c]c(S(=O)(=O)NCCl)ccc1 + [H]; 115.0
- methoxycarbonyl: COC(=O)c1cccc(S(=O)(=O)NCCl)c1; COC(=O)c1[c]c(S(=O)(=O)NCCl)ccc1 + [H]; 115.1
- carboxy: O=C(O)c1cccc(S(=O)(=O)NCCl)c1; O=C(O)c1[c]c(S(=O)(=O)NCCl)ccc1 + [H]; 115.3
- ethynyl: C#Cc1cccc(S(=O)(=O)NCCl)c1; C#Cc1[c]c(S(=O)(=O)NCCl)ccc1 + [H]; 115.4
- bromo: O=S(=O)(NCCl)c1cccc(Br)c1; O=S(=O)(NCCl)c1[c]c(Br)ccc1 + [H]; 115.5
- methylsulfonyl: CS(=O)(=O)c1cccc(S(=O)(=O)NCCl)c1; CS(=O)(=O)c1[c]c(S(=O)(=O)NCCl)ccc1 + [H]; 115.7
- trifluoromethyl: O=S(=O)(NCCl)c1cccc(C(F)(F)F)c1; O=S(=O)(NCCl)c1[c]c(C(F)(F)F)ccc1 + [H]; 115.7
- chloro: O=S(=O)(NCCl)c1cccc(Cl)c1; O=S(=O)(NCCl)c1[c]c(Cl)ccc1 + [H]; 116.0
- cyano: N#Cc1cccc(S(=O)(=O)NCCl)c1; N#Cc1[c]c(S(=O)(=O)NCCl)ccc1 + [H]; 116.0
- acetoxy: CC(=O)Oc1cccc(S(=O)(=O)NCCl)c1; CC(=O)Oc1[c]c(S(=O)(=O)NCCl)ccc1 + [H]; 116.3
- nitro: O=[N+]([O-])c1cccc(S(=O)(=O)NCCl)c1; O=[N+]([O-])c1[c]c(S(=O)(=O)NCCl)ccc1 + [H]; 116.9
- fluoro: O=S(=O)(NCCl)c1cccc(F)c1; O=S(=O)(NCCl)c1[c]c(F)ccc1 + [H]; 117.4